## Bond lengths and angles, calculated (gas phase, atoms numbered as in the SMILES, hydrogens last)

### COc1ccc(COC(=S)CC=O)cc1

bond     length (Å)
C1-O2    1.414
O2-C3    1.358
C3:C4    1.390
C4:C5    1.396
C5:C6    1.385
C6-C7    1.492
C7-O8    1.443
O8-C9    1.325
C9=S10   1.628
C9-C11   1.499
C11-C12  1.514
C12=O13  1.203
C6:C14   1.400
C14:C15  1.380
C15:C3   1.399

angle       value (degrees)
C1-O2-C3    116.9
O2-C3-C4    124.5
O2-C3-C15   115.6
C4-C3-C15   120.0
C3-C4-C5    119.2
C4-C5-C6    121.3
C5-C6-C7    121.1
C5-C6-C14   118.7
C7-C6-C14   120.2
C6-C7-O8    107.8
C7-O8-C9    117.9
O8-C9-S10   126.5
O8-C9-C11   109.3
S10-C9-C11  124.1

### COc1ccc(COC(=S)CCC#N)cc1

bond     length (Å)
C1-O2    1.415
O2-C3    1.358
C3:C4    1.394
C4:C5    1.391
C5:C6    1.391
C6-C7    1.492
C7-O8    1.448
O8-C9    1.323
C9=S10   1.632
C9-C11   1.506
C11-C12  1.536
C12-C13  1.464
C13#N14  1.156
C6:C15   1.394
C15:C16  1.385
C16:C3   1.395

angle       value (degrees)
C1-O2-C3    117.0
O2-C3-C4    124.3
O2-C3-C16   115.7
C4-C3-C16   119.9
C3-C4-C5    119.5
C4-C5-C6    121.0
C5-C6-C7    120.2
C5-C6-C15   118.8
C7-C6-C15   121.0
C6-C7-O8    107.4
C7-O8-C9    118.4
O8-C9-S10   126.6
O8-C9-C11   109.8
S10-C9-C11  123.5

### COc1ccc(COC(=S)CCC(=O)O)cc1

bond     length (Å)
C1-O2    1.415
O2-C3    1.358
C3:C4    1.392
C4:C5    1.393
C5:C6    1.389
C6-C7    1.492
C7-O8    1.446
O8-C9    1.326
C9=S10   1.633
C9-C11   1.508
C11-C12  1.513
C12-C13  1.503
C13=O14  1.203
C13-O15  1.347
C6:C16   1.396
C16:C17  1.383
C17:C3   1.396

angle       value (degrees)
C1-O2-C3    117.0
O2-C3-C4    124.4
O2-C3-C17   115.7
C4-C3-C17   119.9
C3-C4-C5    119.3
C4-C5-C6    121.4
C5-C6-C7    120.5
C5-C6-C16   118.5
C7-C6-C16   120.9
C6-C7-O8    107.7
C7-O8-C9    118.0
O8-C9-S10   125.5
O8-C9-C11   109.2
S10-C9-C11  125.2

### COc1ccc(COC(=S)CCF)cc1

bond     length (Å)
C1-O2    1.415
O2-C3    1.358
C3:C4    1.399
C4:C5    1.381
C5:C6    1.399
C6-C7    1.492
C7-O8    1.446
O8-C9    1.325
C9=S10   1.632
C9-C11   1.507
C11-C12  1.512
C12-F13  1.388
C6:C14   1.386
C14:C15  1.396
C15:C3   1.390

angle       value (degrees)
C1-O2-C3    116.9
O2-C3-C4    115.6
O2-C3-C15   124.4
C4-C3-C15   119.9
C3-C4-C5    120.0
C4-C5-C6    120.8
C5-C6-C7    120.6
C5-C6-C14   118.6
C7-C6-C14   120.8
C6-C7-O8    107.6
C7-O8-C9    117.9
O8-C9-S10   126.0
O8-C9-C11   110.4
S10-C9-C11  123.6

### COc1ccc(COC(C)=S)cc1

bond     length (Å)
C1-O2    1.415
O2-C3    1.357
C3:C4    1.392
C4:C5    1.394
C5:C6    1.388
C6-C7    1.492
C7-O8    1.445
O8-C9    1.331
C9-C10   1.498
C9=S11   1.632
C6:C12   1.397
C12:C13  1.382
C13:C3   1.397

angle       value (degrees)
C1-O2-C3    117.0
O2-C3-C4    124.4
O2-C3-C13   115.7
C4-C3-C13   119.9
C3-C4-C5    119.3
C4-C5-C6    121.4
C5-C6-C7    120.9
C5-C6-C12   118.5
C7-C6-C12   120.6
C6-C7-O8    107.7
C7-O8-C9    118.0
O8-C9-C10   109.7
O8-C9-S11   125.4
C10-C9-S11  124.8

### CP(C)CC(=S)OCc1ccc(C(F)(F)F)cc1

bond     length (Å)
C1-P2    1.835
P2-C3    1.831
P2-C4    1.874
C4-C5    1.487
C5=S6    1.637
C5-O7    1.338
O7-C8    1.443
C8-C9    1.500
C9:C10   1.394
C10:C11  1.388
C11:C12  1.391
C12-C13  1.500
C13-F14  1.336
C13-F15  1.337
C13-F16  1.342
C12:C17  1.390
C17:C18  1.389
C18:C9   1.393

angle        value (degrees)
C1-P2-C3     99.2
C1-P2-C4     101.9
C3-P2-C4     101.7
P2-C4-C5     115.3
C4-C5-S6     124.4
C4-C5-O7     109.7
S6-C5-O7     125.8
C5-O7-C8     119.7
O7-C8-C9     110.3
C8-C9-C10    119.6
C8-C9-C18    121.0
C10-C9-C18   119.4
C9-C10-C11   120.6
C10-C11-C12  119.4